**Computed deprotonation enthalpies (isolated molecules, 298.15 K, ±0.02 eV)**

CC(C)CC(=O)OC(=O)CC(N)=O:

ion formed: atom, deprotonation enthalpy (eV)
- CC(C)CC(=O)OC(=O)[CH-]C(N)=O: C, 14.441
- CC(C)[CH-]C(=O)OC(=O)CC(N)=O: C, 14.970
- CC(C)CC(=O)OC(=O)CC([NH-])=O: N, 15.084

CC(C)(C)CC(O)=CC(F)F:

- CC(C)(C)CC([O-])=CC(F)F: O, 14.668

CC(=O)NCOc1cccc(N(C)C)c1:

- CC(=O)[N-]COc1cccc(N(C)C)c1: N, 15.136
- [CH2-]C(=O)NCOc1cccc(N(C)C)c1: C, 15.818

CCCC(=O)c1cccc(CO)c1:

- CC[CH-]C(=O)c1cccc(CO)c1: C, 15.496
- CCCC(=O)c1cccc(C[O-])c1: O, 15.741

CN=C(N)CC(C)(C)C:

- CN=C([NH-])CC(C)(C)C: N, 15.792